Distorted molecules, computed positions (Å) and forces (kcal/mol/Å, ±0.2). Atoms in the order of the SMILES, hydrogens last

**C=CC/C(=C/[SiH3])C1CC1**

Energy above the relaxed shape: 3.7 kcal/mol

atom  x (Å)   y (Å)   z (Å)   Fx (kcal/mol/Å)  Fy (kcal/mol/Å)  Fz (kcal/mol/Å)
C1    -1.205  -1.360  2.841   -0.4             0.2              0.4
C2    -0.189  -1.493  1.992   0.5              0.0              -0.4
C3    0.699   -0.367  1.546   -0.3             -0.5             0.7
C4    0.574   -0.118  0.061   3.2              -1.1             1.6
C5    1.600   -0.327  -0.780  48.1             -16.3            23.9
Si6   1.572   -0.225  -2.635  2.0              -0.5             -0.2
C7    -0.777  0.331   -0.381  0.0              -0.4             -0.4
C8    -1.272  1.688   0.048   0.0              0.1              -0.3
C9    -0.962  1.418   -1.399  0.0              0.5              -0.4
H10   -1.446  -0.400  3.279   0.0              -0.1             -0.1
H11   -1.818  -2.204  3.123   0.0              0.0              0.1
H12   0.026   -2.467  1.563   0.1              0.0              0.0
H13   0.422   0.537   2.093   -0.1             0.2              0.1
H14   1.739   -0.601  1.783   -0.4             0.1              -0.4
H15   2.629   -0.679  -0.282  -52.6            17.9             -25.4
H16   2.639   -1.110  -3.146  -0.2             0.0              -0.1
H17   0.283   -0.668  -3.199  -0.2             0.1              0.3
H18   1.853   1.141   -3.127  -0.1             -0.1             0.3
H19   -1.532  -0.446  -0.372  0.3              0.1              0.1
H20   -2.305  1.783   0.345   0.3              -0.1             -0.1
H21   -0.578  2.318   0.586   -0.1             0.0              0.0
H22   -0.078  1.891   -1.801  -0.2             0.0              0.1
H23   -1.783  1.326   -2.094  0.2              0.0              0.3

**C=CC[C@H](N)C(=O)NC**

Energy above the relaxed shape: 147.5 kcal/mol

atom  x (Å)   y (Å)   z (Å)   Fx (kcal/mol/Å)  Fy (kcal/mol/Å)  Fz (kcal/mol/Å)
C1    1.277   -0.277  2.875   55.6             -25.9            -19.8
C2    0.768   0.389   1.885   40.3             56.2             -54.3
C3    -0.599  0.460   1.610   -118.8           29.5             19.1
C4    -1.048  -0.205  0.153   -146.2           353.3            152.2
N5    -0.833  -1.388  0.146   47.0             -383.7           -9.4
C6    -0.428  0.787   -0.666  33.4             -66.6            -173.7
O7    -0.440  1.985   -0.771  8.1              -24.9            17.3
N8    0.167   -0.210  -1.836  42.3             203.0            -9.8
C9    0.651   0.536   -3.176  46.6             -112.9           47.6
H10   0.501   -0.922  3.300   30.9             -5.6             22.2
H11   2.393   -0.255  2.612   -29.8            -24.5            51.5
H12   1.448   1.026   1.214   -22.6            -22.2            21.3
H13   -1.275  -0.091  2.425   33.9             26.5             -34.9
H14   -0.874  1.570   1.567   -1.9             -33.8            4.4
H15   -2.223  0.192   0.208   61.0             -33.6            -12.4
H16   -1.371  -2.185  0.590   -15.2            54.0             -23.4
H17   0.029   -1.729  0.526   31.0             17.3             -7.7
H18   -0.183  -1.081  -1.838  -35.1            -77.9            -6.5
H19   -0.121  0.809   -3.877  -6.0             0.0              0.6
H20   1.231   1.358   -2.776  -0.4             3.9              -9.8
H21   1.450   -0.355  -3.670  -54.1            67.7             25.6

**OCCC[C@H](O)B(O)O**

Energy above the relaxed shape: 266.7 kcal/mol

atom  x (Å)   y (Å)   z (Å)   Fx (kcal/mol/Å)  Fy (kcal/mol/Å)  Fz (kcal/mol/Å)
O1    -2.781  0.057   1.220   -175.5           -161.6           48.8
C2    -2.126  0.626   0.242   -698.2           262.3            -75.0
C3    -1.009  0.508   0.257   839.5            12.9             53.0
C4    -0.251  -0.618  -0.320  -215.9           -119.4           -68.4
C5    1.036   -0.932  -0.179  248.9            -80.9            -6.1
O6    1.558   -1.334  1.134   -56.7            -26.1            15.5
B7    2.108   0.090   -0.773  -4.9             41.9             113.9
O8    2.965   0.799   0.133   -13.0            -52.4            48.1
O9    1.858   0.610   -1.949  96.6             92.6             -70.6
H10   -3.757  -0.242  0.817   89.5             23.5             46.0
H11   -2.745  0.785   -0.784  35.4             -30.4            37.6
H12   -2.582  1.744   0.701   51.7             -13.5            -51.1
H13   -0.412  0.652   1.503   -46.4            -13.0            -69.6
H14   -0.168  1.300   -0.217  -69.6            -10.2            21.2
H15   -0.894  -1.619  0.121   29.2             43.7             -32.5
H16   -0.401  -0.661  -1.526  -4.1             4.6              60.3
H17   1.546   -1.867  -0.909  -54.5            41.5             32.0
H18   0.913   -2.039  1.515   37.5             43.1             -24.2
H19   2.914   0.442   1.152   -0.6             21.8             -95.3
H20   2.699   1.407   -2.122  -88.7            -80.3            16.5

**CC(=O)CCOC(=O)/C=C\F**

Energy above the relaxed shape: 9.0 kcal/mol

atom  x (Å)   y (Å)   z (Å)   Fx (kcal/mol/Å)  Fy (kcal/mol/Å)  Fz (kcal/mol/Å)
C1    1.258   3.346   -0.291  62.6             21.2             -19.0
C2    0.550   2.271   -0.969  -51.7            -2.4             -81.7
O3    0.169   2.357   -2.174  29.3             -5.0             70.1
C4    0.168   1.090   -0.151  32.5             -33.2            -7.7
C5    -0.433  -0.018  -0.980  -42.2            1.1              -20.5
O6    -0.904  -1.109  -0.151  22.2             -2.9             6.4
C7    0.090   -1.953  0.231   -62.3            -14.6            9.1
O8    1.218   -1.858  -0.098  54.1             11.7             -14.2
C9    -0.375  -3.098  1.051   -40.0            12.3             4.8
C10   -1.619  -3.352  1.508   34.9             24.9             -19.0
F11   -2.654  -2.569  1.288   -9.2             5.5              -2.7
H12   2.305   3.006   -0.050  -21.6            2.6              -2.5
H13   1.404   4.214   -0.968  -10.1            -10.8            13.3
H14   0.816   3.597   0.640   -11.7            8.3              17.0
H15   -0.459  1.358   0.671   -13.3            7.2              10.5
H16   1.084   0.665   0.292   -2.6             7.3              1.8
H17   0.226   -0.406  -1.772  -3.1             7.1              11.8
H18   -1.384  0.330   -1.452  20.7             -4.2             4.9
H19   0.372   -3.792  1.318   16.2             -13.5            4.3
H20   -1.860  -4.171  2.121   -4.7             -22.5            13.4

**N[C@H](C=O)/C=C\C1CC1**

Energy above the relaxed shape: 9.5 kcal/mol

atom  x (Å)   y (Å)   z (Å)   Fx (kcal/mol/Å)  Fy (kcal/mol/Å)  Fz (kcal/mol/Å)
N1    2.873   -0.027  1.104   -17.1            -26.6            54.4
C2    1.565   -0.464  0.646   28.5             25.9             -60.0
C3    1.503   -1.850  0.067   14.5             -26.9            -3.5
O4    2.444   -2.615  -0.053  -8.2             17.8             3.8
C5    1.099   0.510   -0.496  73.8             -39.8            43.0
C6    -0.127  0.808   -0.731  -90.7            5.7              12.4
C7    -1.360  0.357   0.053   30.4             29.5             -46.6
C8    -2.502  1.342   0.126   -6.2             -34.2            21.1
C9    -2.601  0.106   -0.738  -2.0             21.8             -22.6
H10   3.523   -0.077  0.383   26.8             1.9              -41.7
H11   3.238   -0.761  1.744   -9.9             18.2             -7.8
H12   0.899   -0.431  1.445   -29.6            4.1              31.9
H13   0.515   -2.196  -0.264  -6.9             4.1              -0.7
H14   1.924   0.913   -1.075  -3.2             -0.5             -1.2
H15   -0.361  1.497   -1.511  -2.9             8.6              -13.3
H16   -1.190  -0.265  0.874   4.0              -16.8            26.3
H17   -2.400  2.297   -0.301  4.9              18.9             -13.7
H18   -3.054  1.322   1.055   -1.4             1.8              -1.5
H19   -3.255  -0.677  -0.439  -8.0             -9.3             5.9
H20   -2.572  0.276   -1.823  3.2              -4.3             14.0

**C#C[C@H](C=C)N/C=C/c1cccs1**

Energy above the relaxed shape: 87.9 kcal/mol

atom  x (Å)   y (Å)   z (Å)   Fx (kcal/mol/Å)  Fy (kcal/mol/Å)  Fz (kcal/mol/Å)
C1    2.938   0.667   -1.764  -73.8            -43.6            354.8
C2    2.624   0.523   -0.451  68.3             40.2             -300.5
C3    2.159   0.379   0.853   33.4             69.4             49.6
C4    3.192   -0.188  1.696   117.4            -39.6            70.4
C5    4.522   -0.502  1.348   -77.2            4.6              16.4
N6    1.052   -0.363  1.017   -113.0           3.5              22.1
C7    -0.179  0.106   0.567   30.7             -12.7            20.3
C8    -1.184  -0.622  0.134   -41.0            -90.7            -60.4
C9    -2.454  -0.096  -0.417  6.1              -26.2            14.6
C10   -3.492  -0.798  -0.971  -47.5            -78.8            -56.6
C11   -4.664  0.026   -1.439  31.2             -74.5            22.3
C12   -4.376  1.230   -1.046  -54.8            157.6            5.9
S13   -2.870  1.558   -0.318  -1.9             5.0              0.4
H14   3.057   0.805   -2.703  20.6             18.4             -132.4
H15   1.889   1.390   1.261   10.7             -8.6             -7.2
H16   2.968   -0.399  2.809   -3.0             12.4             -45.9
H17   4.801   -0.393  0.295   8.6              -1.5             13.5
H18   5.141   -0.988  2.131   -6.7             13.0             -22.1
H19   1.115   -1.257  0.743   20.9             -94.5            -21.2
H20   -0.239  1.115   0.790   -16.2            48.5             -2.0
H21   -1.112  -1.843  -0.145  5.3              79.5             25.6
H22   -3.594  -1.990  -1.288  22.6             73.4             30.4
H23   -5.658  -0.272  -1.804  22.2             -3.7             1.5
H24   -5.088  2.181   -1.117  37.1             -50.9            0.5